Reaction thermochemistry (computed, isolated molecules, 298.15 K, machine-learned potential, ±1 kcal/mol)

{"reaction": "CS(=O)(=O)c1cc(Br)nc(C(F)(F)F)n1 + ClCl (chlorine) = CS(=O)(=O)c1nc(C(F)(F)F)nc(Br)c1Cl + Cl (hydrogen chloride)", "reaction_enthalpy_kcal_per_mol": -22.5}
{"reaction": "CS(=O)(=O)c1cc(Br)nc(C(F)(F)F)n1 + Cl (hydrogen chloride) = CS(=O)(=O)c1cc(Cl)nc(C(F)(F)F)n1 + Br (hydrogen bromide)", "reaction_enthalpy_kcal_per_mol": 0.6}
{"reaction": "CS(=O)(=O)c1cc(Br)nc(C(F)(F)F)n1 + C (methane) = Cc1nc(Br)cc(S(C)(=O)=O)n1 + FC(F)F (fluoroform)", "reaction_enthalpy_kcal_per_mol": -4.1}
{"reaction": "CS(=O)(=O)c1cc(Br)nc(C(F)(F)F)n1 + ClCl (chlorine) = O=S(=O)(CCl)c1cc(Br)nc(C(F)(F)F)n1 + Cl (hydrogen chloride)", "reaction_enthalpy_kcal_per_mol": -22.5}
{"reaction": "CS(=O)(=O)c1cc(Br)nc(C(F)(F)F)n1 + O[N+](=O)[O-] (nitric acid) = CS(=O)(=O)c1nc(C(F)(F)F)nc(Br)c1[N+](=O)[O-] + O (water)", "reaction_enthalpy_kcal_per_mol": -13.4}
{"reaction": "CS(=O)(=O)c1cc(Br)nc(Cc2ccccc2)n1 + Cl (hydrogen chloride) = CS(=O)(=O)c1cc(Cl)nc(Cc2ccccc2)n1 + Br (hydrogen bromide)", "reaction_enthalpy_kcal_per_mol": 0.5}
{"reaction": "CS(=O)(=O)c1cc(Br)nc(Cc2ccccc2)n1 + O[N+](=O)[O-] (nitric acid) = CS(=O)(=O)c1cc(Br)nc(Cc2cccc([N+](=O)[O-])c2)n1 + O (water)", "reaction_enthalpy_kcal_per_mol": -30.8}
{"reaction": "CS(=O)(=O)c1cc(Br)nc(Cc2ccccc2)n1 + O[N+](=O)[O-] (nitric acid) = CS(=O)(=O)c1nc(Cc2ccccc2)nc(Br)c1[N+](=O)[O-] + O (water)", "reaction_enthalpy_kcal_per_mol": -14.7}
{"reaction": "CS(=O)(=O)c1cc(Br)nc(Cc2ccccc2)n1 + ClCl (chlorine) = O=S(=O)(CCl)c1cc(Br)nc(Cc2ccccc2)n1 + Cl (hydrogen chloride)", "reaction_enthalpy_kcal_per_mol": -22.9}
{"reaction": "CS(=O)(=O)c1cc(Br)nc(Cc2ccccc2)n1 + ClCl (chlorine) = CS(=O)(=O)c1cc(Br)nc(Cc2cccc(Cl)c2)n1 + Cl (hydrogen chloride)", "reaction_enthalpy_kcal_per_mol": -29.5}
{"reaction": "CS(=O)(=O)c1cc(Br)nc(Cc2ccccc2)n1 + ClCl (chlorine) = CS(=O)(=O)c1cc(Br)nc(C(Cl)c2ccccc2)n1 + Cl (hydrogen chloride)", "reaction_enthalpy_kcal_per_mol": -26.0}
{"reaction": "CS(=O)(=O)c1cc(Br)nc(Cc2ccccc2)n1 + ClCl (chlorine) = CS(=O)(=O)c1cc(Br)nc(Cc2ccc(Cl)cc2)n1 + Cl (hydrogen chloride)", "reaction_enthalpy_kcal_per_mol": -29.2}
{"reaction": "CS(=O)(=O)c1cc(Br)nc(Cc2ccccc2)n1 + C (methane) = Cc1ccccc1 (toluene) + Cc1nc(Br)cc(S(C)(=O)=O)n1", "reaction_enthalpy_kcal_per_mol": 2.8}
{"reaction": "CS(=O)(=O)c1cc(C(F)(F)F)nc(Br)n1 + ClCl (chlorine) = O=S(=O)(CCl)c1cc(C(F)(F)F)nc(Br)n1 + Cl (hydrogen chloride)", "reaction_enthalpy_kcal_per_mol": -22.4}
{"reaction": "CS(=O)(=O)c1cc(C(F)(F)F)nc(Br)n1 + Cl (hydrogen chloride) = CS(=O)(=O)c1cc(C(F)(F)F)nc(Cl)n1 + Br (hydrogen bromide)", "reaction_enthalpy_kcal_per_mol": 0.2}
{"reaction": "CS(=O)(=O)c1cc(C(F)(F)F)nc(Br)n1 + O[N+](=O)[O-] (nitric acid) = CS(=O)(=O)c1nc(Br)nc(C(F)(F)F)c1[N+](=O)[O-] + O (water)", "reaction_enthalpy_kcal_per_mol": -11.5}
{"reaction": "CS(=O)(=O)c1cc(C(F)(F)F)nc(Br)n1 + C (methane) = Cc1cc(S(C)(=O)=O)nc(Br)n1 + FC(F)F (fluoroform)", "reaction_enthalpy_kcal_per_mol": -3.3}
{"reaction": "CS(=O)(=O)c1cc(C(F)(F)F)nc(Br)n1 + ClCl (chlorine) = CS(=O)(=O)c1nc(Br)nc(C(F)(F)F)c1Cl + Cl (hydrogen chloride)", "reaction_enthalpy_kcal_per_mol": -20.2}
{"reaction": "CS(=O)(=O)c1cc(CO)nc(-c2ccccc2)n1 + ClCl (chlorine) = CS(=O)(=O)c1cc(C(O)Cl)nc(-c2ccccc2)n1 + Cl (hydrogen chloride)", "reaction_enthalpy_kcal_per_mol": -31.9}
{"reaction": "CS(=O)(=O)c1cc(CO)nc(-c2ccccc2)n1 + ClCl (chlorine) = CS(=O)(=O)c1cc(CO)nc(-c2ccccc2Cl)n1 + Cl (hydrogen chloride)", "reaction_enthalpy_kcal_per_mol": -25.1}
{"reaction": "CS(=O)(=O)c1cc(CO)nc(-c2ccccc2)n1 + ClCl (chlorine) = CS(=O)(=O)c1nc(-c2ccccc2)nc(CO)c1Cl + Cl (hydrogen chloride)", "reaction_enthalpy_kcal_per_mol": -24.2}
{"reaction": "CS(=O)(=O)c1cc(CO)nc(-c2ccccc2)n1 = CS(=O)(=O)c1cc(C=O)nc(-c2ccccc2)n1 + [H][H] (hydrogen)", "reaction_enthalpy_kcal_per_mol": 20.3}
{"reaction": "CS(=O)(=O)c1cc(CO)nc(-c2ccccc2)n1 + ClCl (chlorine) = O=S(=O)(CCl)c1cc(CO)nc(-c2ccccc2)n1 + Cl (hydrogen chloride)", "reaction_enthalpy_kcal_per_mol": -22.9}
{"reaction": "CS(=O)(=O)c1cc(CO)nc(-c2ccccc2)n1 + C (methane) = CO (methanol) + Cc1cc(S(C)(=O)=O)nc(-c2ccccc2)n1", "reaction_enthalpy_kcal_per_mol": 5.1}
{"reaction": "CS(=O)(=O)c1cc(CO)nc(-c2ccccc2)n1 + O[N+](=O)[O-] (nitric acid) = CS(=O)(=O)c1cc(CO)nc(-c2cccc([N+](=O)[O-])c2)n1 + O (water)", "reaction_enthalpy_kcal_per_mol": -29.4}
{"reaction": "CS(=O)(=O)c1cc(CO)nc(-c2ccccc2)n1 + O[N+](=O)[O-] (nitric acid) = CS(=O)(=O)c1cc(CO)nc(-c2ccc([N+](=O)[O-])cc2)n1 + O (water)", "reaction_enthalpy_kcal_per_mol": -29.2}